Enthalpies of homolysis, computed (gas phase, 298.15 K, ±2 kJ/mol)

**ClCOc1cccc(-c2ccccc2)c1**

{"bond": "C-O", "radicals_formed": "[CH2]Cl + [O]c1cccc(-c2ccccc2)c1", "enthalpy_of_homolysis_kj_per_mol": 276.3}
{"bond": "C-Cl", "radicals_formed": "chlorine atom ([Cl]) + [CH2]Oc1cccc(-c2ccccc2)c1", "enthalpy_of_homolysis_kj_per_mol": 346.6}
{"bond": "C-H", "radicals_formed": "Cl[CH]Oc1cccc(-c2ccccc2)c1 + hydrogen atom ([H])", "enthalpy_of_homolysis_kj_per_mol": 404.7}
{"bond": "C-O", "radicals_formed": "[O]CCl + [c]1cccc(-c2ccccc2)c1", "enthalpy_of_homolysis_kj_per_mol": 419.5}
{"bond": "C-H", "radicals_formed": "ClCOc1[c]c(-c2ccccc2)ccc1 + hydrogen atom ([H])", "enthalpy_of_homolysis_kj_per_mol": 470.9}
{"bond": "C-H", "radicals_formed": "ClCOc1cccc(-c2[c]cccc2)c1 + hydrogen atom ([H])", "enthalpy_of_homolysis_kj_per_mol": 471.0}
{"bond": "C-H", "radicals_formed": "ClCOc1cccc(-c2c[c]ccc2)c1 + hydrogen atom ([H])", "enthalpy_of_homolysis_kj_per_mol": 471.3}
{"bond": "C-H", "radicals_formed": "ClCOc1c[c]cc(-c2ccccc2)c1 + hydrogen atom ([H])", "enthalpy_of_homolysis_kj_per_mol": 472.2}
{"bond": "C-H", "radicals_formed": "ClCOc1cccc(-c2cc[c]cc2)c1 + hydrogen atom ([H])", "enthalpy_of_homolysis_kj_per_mol": 472.8}
{"bond": "C-H", "radicals_formed": "ClCOc1[c]ccc(-c2ccccc2)c1 + hydrogen atom ([H])", "enthalpy_of_homolysis_kj_per_mol": 474.9}
{"bond": "C-H", "radicals_formed": "ClCOc1cc[c]c(-c2ccccc2)c1 + hydrogen atom ([H])", "enthalpy_of_homolysis_kj_per_mol": 475.2}
{"bond": "C-C", "radicals_formed": "ClCOc1c[c]ccc1 + phenyl radical ([c]1ccccc1)", "enthalpy_of_homolysis_kj_per_mol": 495.1}

**COC(=O)CC(=O)OCCO**

{"bond": "C-C", "radicals_formed": "CO[C]=O + [CH2]C(=O)OCCO", "enthalpy_of_homolysis_kj_per_mol": 376.4}
{"bond": "C-C", "radicals_formed": "[CH2]C(=O)OC + O=[C]OCCO", "enthalpy_of_homolysis_kj_per_mol": 376.5}
{"bond": "C-C", "radicals_formed": "[CH2]OC(=O)CC(=O)OC + [CH2]O", "enthalpy_of_homolysis_kj_per_mol": 377.8}
{"bond": "C-O", "radicals_formed": "methyl radical ([CH3]) + [O]C(=O)CC(=O)OCCO", "enthalpy_of_homolysis_kj_per_mol": 378.9}
{"bond": "C-H", "radicals_formed": "COC(=O)CC(=O)OC[CH]O + hydrogen atom ([H])", "enthalpy_of_homolysis_kj_per_mol": 392.2}
{"bond": "C-O", "radicals_formed": "COC(=O)CC([O])=O + [CH2]CO", "enthalpy_of_homolysis_kj_per_mol": 394.2}
{"bond": "C-H", "radicals_formed": "COC(=O)[CH]C(=O)OCCO + hydrogen atom ([H])", "enthalpy_of_homolysis_kj_per_mol": 406.4}
{"bond": "C-O", "radicals_formed": "[CH2]COC(=O)CC(=O)OC + hydroxyl radical ([OH])", "enthalpy_of_homolysis_kj_per_mol": 410.9}
{"bond": "C-H", "radicals_formed": "[CH2]OC(=O)CC(=O)OCCO + hydrogen atom ([H])", "enthalpy_of_homolysis_kj_per_mol": 419.4}
{"bond": "C-H", "radicals_formed": "COC(=O)CC(=O)O[CH]CO + hydrogen atom ([H])", "enthalpy_of_homolysis_kj_per_mol": 422.8}
{"bond": "C-O", "radicals_formed": "methoxy radical (C[O]) + O=[C]CC(=O)OCCO", "enthalpy_of_homolysis_kj_per_mol": 426.4}
{"bond": "C-O", "radicals_formed": "COC(=O)C[C]=O + [O]CCO", "enthalpy_of_homolysis_kj_per_mol": 429.3}
{"bond": "O-H", "radicals_formed": "COC(=O)CC(=O)OCC[O] + hydrogen atom ([H])", "enthalpy_of_homolysis_kj_per_mol": 457.4}

**Cc1ccc(CCCCl)cc1**

{"bond": "C-C", "radicals_formed": "[CH2]c1ccc(C)cc1 + [CH2]CCl", "enthalpy_of_homolysis_kj_per_mol": 326.2}
{"bond": "C-Cl", "radicals_formed": "[CH2]CCc1ccc(C)cc1 + chlorine atom ([Cl])", "enthalpy_of_homolysis_kj_per_mol": 360.1}
{"bond": "C-H", "radicals_formed": "Cc1ccc([CH]CCCl)cc1 + hydrogen atom ([H])", "enthalpy_of_homolysis_kj_per_mol": 370.9}
{"bond": "C-H", "radicals_formed": "[CH2]c1ccc(CCCCl)cc1 + hydrogen atom ([H])", "enthalpy_of_homolysis_kj_per_mol": 373.9}
{"bond": "C-C", "radicals_formed": "[CH2]Cc1ccc(C)cc1 + [CH2]Cl", "enthalpy_of_homolysis_kj_per_mol": 377.1}
{"bond": "C-H", "radicals_formed": "Cc1ccc(CC[CH]Cl)cc1 + hydrogen atom ([H])", "enthalpy_of_homolysis_kj_per_mol": 410.1}
{"bond": "C-H", "radicals_formed": "Cc1ccc(C[CH]CCl)cc1 + hydrogen atom ([H])", "enthalpy_of_homolysis_kj_per_mol": 412.2}
{"bond": "C-C", "radicals_formed": "methyl radical ([CH3]) + ClCCCc1cc[c]cc1", "enthalpy_of_homolysis_kj_per_mol": 432.3}
{"bond": "C-C", "radicals_formed": "Cc1cc[c]cc1 + [CH2]CCCl", "enthalpy_of_homolysis_kj_per_mol": 436.0}
{"bond": "C-H", "radicals_formed": "Cc1[c]cc(CCCCl)cc1 + hydrogen atom ([H])", "enthalpy_of_homolysis_kj_per_mol": 470.5}
{"bond": "C-H", "radicals_formed": "Cc1c[c]c(CCCCl)cc1 + hydrogen atom ([H])", "enthalpy_of_homolysis_kj_per_mol": 472.7}

**NCCC=CC(=O)CC=O**

{"bond": "C-C", "radicals_formed": "[CH2]N + [CH2]C=CC(=O)CC=O", "enthalpy_of_homolysis_kj_per_mol": 276.4}
{"bond": "C-C", "radicals_formed": "NCCC=C[C]=O + [CH2]C=O", "enthalpy_of_homolysis_kj_per_mol": 315.5}
{"bond": "C-C", "radicals_formed": "[CH2]C(=O)C=CCCN + formyl radical ([CH]=O)", "enthalpy_of_homolysis_kj_per_mol": 323.6}
{"bond": "C-H", "radicals_formed": "NC[CH]C=CC(=O)CC=O + hydrogen atom ([H])", "enthalpy_of_homolysis_kj_per_mol": 351.5}
{"bond": "C-N", "radicals_formed": "amino radical ([NH2]) + [CH2]CC=CC(=O)CC=O", "enthalpy_of_homolysis_kj_per_mol": 363.0}
{"bond": "C-H", "radicals_formed": "NCCC=CC(=O)C[C]=O + hydrogen atom ([H])", "enthalpy_of_homolysis_kj_per_mol": 373.3}
{"bond": "C-H", "radicals_formed": "NCCC=CC(=O)[CH]C=O + hydrogen atom ([H])", "enthalpy_of_homolysis_kj_per_mol": 378.4}
{"bond": "C-H", "radicals_formed": "N[CH]CC=CC(=O)CC=O + hydrogen atom ([H])", "enthalpy_of_homolysis_kj_per_mol": 383.0}
{"bond": "C-C", "radicals_formed": "[CH]=CCCN + O=[C]CC=O", "enthalpy_of_homolysis_kj_per_mol": 411.0}
{"bond": "N-H", "radicals_formed": "[NH]CCC=CC(=O)CC=O + hydrogen atom ([H])", "enthalpy_of_homolysis_kj_per_mol": 419.6}
{"bond": "C-C", "radicals_formed": "[CH2]CN + [CH]=CC(=O)CC=O", "enthalpy_of_homolysis_kj_per_mol": 431.3}
{"bond": "C-H", "radicals_formed": "NCC[C]=CC(=O)CC=O + hydrogen atom ([H])", "enthalpy_of_homolysis_kj_per_mol": 447.9}
{"bond": "C-H", "radicals_formed": "NCCC=[C]C(=O)CC=O + hydrogen atom ([H])", "enthalpy_of_homolysis_kj_per_mol": 458.5}

**NCC1CCC(N)C1**

{"bond": "C-C", "radicals_formed": "[CH2]N + NC1C[CH]CC1", "enthalpy_of_homolysis_kj_per_mol": 330.6}
{"bond": "C-N", "radicals_formed": "NCC1C[CH]CC1 + amino radical ([NH2])", "enthalpy_of_homolysis_kj_per_mol": 350.1}
{"bond": "C-N", "radicals_formed": "amino radical ([NH2]) + [CH2]C1CCC(N)C1", "enthalpy_of_homolysis_kj_per_mol": 358.0}
{"bond": "C-H", "radicals_formed": "NCC1CC[C](N)C1 + hydrogen atom ([H])", "enthalpy_of_homolysis_kj_per_mol": 377.1}
{"bond": "C-H", "radicals_formed": "N[CH]C1CCC(N)C1 + hydrogen atom ([H])", "enthalpy_of_homolysis_kj_per_mol": 387.6}
{"bond": "C-H", "radicals_formed": "NC[C]1CCC(N)C1 + hydrogen atom ([H])", "enthalpy_of_homolysis_kj_per_mol": 399.7}
{"bond": "C-H", "radicals_formed": "NCC1[CH]CC(N)C1 + hydrogen atom ([H])", "enthalpy_of_homolysis_kj_per_mol": 405.3}
{"bond": "C-H", "radicals_formed": "NCC1C[CH]C(N)C1 + hydrogen atom ([H])", "enthalpy_of_homolysis_kj_per_mol": 406.6}
{"bond": "C-H", "radicals_formed": "NCC1[CH]C(N)CC1 + hydrogen atom ([H])", "enthalpy_of_homolysis_kj_per_mol": 411.0}
{"bond": "N-H", "radicals_formed": "[NH]CC1CCC(N)C1 + hydrogen atom ([H])", "enthalpy_of_homolysis_kj_per_mol": 416.7}
{"bond": "N-H", "radicals_formed": "[NH]C1CCC(CN)C1 + hydrogen atom ([H])", "enthalpy_of_homolysis_kj_per_mol": 418.5}

**CC(=O)SCC(=O)O**

{"bond": "C-S", "radicals_formed": "CC(=O)[S] + [CH2]C(=O)O", "enthalpy_of_homolysis_kj_per_mol": 298.5}
{"bond": "C-S", "radicals_formed": "acetyl radical (C[C]=O) + O=C(O)C[S]", "enthalpy_of_homolysis_kj_per_mol": 318.3}
{"bond": "C-C", "radicals_formed": "[CH2]SC(C)=O + O=[C]O", "enthalpy_of_homolysis_kj_per_mol": 353.7}
{"bond": "C-C", "radicals_formed": "methyl radical ([CH3]) + O=[C]SCC(=O)O", "enthalpy_of_homolysis_kj_per_mol": 354.0}
{"bond": "C-H", "radicals_formed": "CC(=O)S[CH]C(=O)O + hydrogen atom ([H])", "enthalpy_of_homolysis_kj_per_mol": 370.4}
{"bond": "C-H", "radicals_formed": "[CH2]C(=O)SCC(=O)O + hydrogen atom ([H])", "enthalpy_of_homolysis_kj_per_mol": 405.8}
{"bond": "C-O", "radicals_formed": "CC(=O)SC[C]=O + hydroxyl radical ([OH])", "enthalpy_of_homolysis_kj_per_mol": 451.8}
{"bond": "O-H", "radicals_formed": "CC(=O)SCC([O])=O + hydrogen atom ([H])", "enthalpy_of_homolysis_kj_per_mol": 456.9}